# Bond dissociation enthalpies, computed (isolated molecules, 298.15 K, ±0.5 kcal/mol)

## C#CCC(=O)CCl

bond: radicals formed; bond dissociation enthalpy (kcal/mol)
C-C: C#C[CH2] + O=[C]CCl; 71.3
C-Cl: C#CCC([CH2])=O + [Cl] (chlorine atom); 75.2
C-C: C#CC[C]=O + [CH2]Cl; 80.7
C-H: C#C[CH]C(=O)CCl + [H] (hydrogen atom); 85.2
C-H: C#CCC(=O)[CH]Cl + [H] (hydrogen atom); 90.1
C-C: [C]#C + [CH2]C(=O)CCl; 117.1
C-H: [C]#CCC(=O)CCl + [H] (hydrogen atom); 133.8

## C#CCC(=O)CN

C-C: C#C[CH2] + NC[C]=O; 71.0
C-H: C#CCC(=O)[CH]N + [H] (hydrogen atom); 74.8
C-C: C#CC[C]=O + [CH2]N; 78.3
C-N: C#CCC([CH2])=O + [NH2] (amino radical); 79.9
C-H: C#C[CH]C(=O)CN + [H] (hydrogen atom); 85.4
N-H: C#CCC(=O)C[NH] + [H] (hydrogen atom); 100.3
C-C: [C]#C + [CH2]C(=O)CN; 117.9
C-H: [C]#CCC(=O)CN + [H] (hydrogen atom); 133.6

## C#CCC(=O)CN[N+](=O)[O-]

N-N: C#CCC(=O)C[NH] + O=[N+][O-]; 50.2
C-C: C#C[CH2] + O=[C]CN[N+](=O)[O-]; 73.9
C-C: C#CC[C]=O + [CH2]N[N+](=O)[O-]; 79.1
C-H: C#CCC(=O)[CH]N[N+](=O)[O-] + [H] (hydrogen atom); 83.0
C-H: C#C[CH]C(=O)CN[N+](=O)[O-] + [H] (hydrogen atom); 84.2
C-N: C#CCC([CH2])=O + [NH][N+](=O)[O-]; 84.5
N-H: C#CCC(=O)C[N][N+](=O)[O-] + [H] (hydrogen atom); 104.6
C-C: [C]#C + [CH2]C(=O)CN[N+](=O)[O-]; 118.2
C-H: [C]#CCC(=O)CN[N+](=O)[O-] + [H] (hydrogen atom); 133.9

## C#CCC(=O)COP(=O)(OC)OC

C-C: C#C[CH2] + COP(=O)(OC)OC[C]=O; 73.0
C-C: C#CC[C]=O + [CH2]OP(=O)(OC)OC; 84.3
C-O: C#CCC([CH2])=O + COP([O])(=O)OC; 84.5
C-H: C#C[CH]C(=O)COP(=O)(OC)OC + [H] (hydrogen atom); 84.6
C-H: C#CCC(=O)[CH]OP(=O)(OC)OC + [H] (hydrogen atom); 90.5
C-O: C#CCC(=O)COP([O])(=O)OC + [CH3] (methyl radical); 92.3
C-H: C#CCC(=O)COP(=O)(O[CH2])OC + [H] (hydrogen atom); 100.1
O-P: C#CCC(=O)C[O] + CO[P](=O)OC; 113.3
O-P: C#CCC(=O)CO[P](=O)OC + C[O] (methoxy radical); 113.6
C-C: [C]#C + [CH2]C(=O)COP(=O)(OC)OC; 118.6
C-H: [C]#CCC(=O)COP(=O)(OC)OC + [H] (hydrogen atom); 133.8